**Computed conformers (gas phase, atoms numbered as in the SMILES, hydrogens last, ±0.004 eV)**

C#Cc1cccc(S(=O)(=O)NCF)c1:

conformer: shape | energy above the lowest (eV)
1: C6-C7-S8-O9 159°; C7-S8-N11-C12 77°; S8-N11-C12-F13 -79° | 0.000
2: C6-C7-S8-O9 -155°; C7-S8-N11-C12 -75°; S8-N11-C12-F13 79° | 0.001
3: C6-C7-S8-O9 -150°; C7-S8-N11-C12 -103°; S8-N11-C12-F13 -83° | 0.096

C#Cc1cccc(S(=O)(=O)NCN)c1:

1: C6-C7-S8-O9 -155°; C7-S8-N11-C12 -64°; S8-N11-C12-N13 -155°; N11-C12-N13-H22 -66° | 0.000
2: C6-C7-S8-O9 -159°; C7-S8-N11-C12 65°; S8-N11-C12-N13 154°; N11-C12-N13-H22 66° | 0.001
3: C6-C7-S8-O9 159°; C7-S8-N11-C12 -62°; S8-N11-C12-N13 -169°; N11-C12-N13-H22 74° | 0.011
4: C6-C7-S8-O9 -139°; C7-S8-N11-C12 -85°; S8-N11-C12-N13 162°; N11-C12-N13-H22 67° | 0.045
5: C6-C7-S8-O9 8°; C7-S8-N11-C12 84°; S8-N11-C12-N13 -175°; N11-C12-N13-H22 73° | 0.054

C#Cc1cccc(S(=O)(=O)NCO)c1:

1: C6-C7-S8-O9 -169°; C7-S8-N11-C12 91°; S8-N11-C12-O13 72°; N11-C12-O13-H22 -64°; hydrogen bond O13-H···O9 2.16 Å | 0.000
2: C6-C7-S8-O9 -136°; C7-S8-N11-C12 -89°; S8-N11-C12-O13 -73°; N11-C12-O13-H22 64°; hydrogen bond O13-H···O10 2.17 Å | 0.003
3: C6-C7-S8-O9 -146°; C7-S8-N11-C12 -91°; S8-N11-C12-O13 -73°; N11-C12-O13-H22 64°; hydrogen bond O13-H···O10 2.17 Å | 0.004
4: C6-C7-S8-O9 -105°; C7-S8-N11-C12 -104°; S8-N11-C12-O13 -70°; N11-C12-O13-H22 68°; hydrogen bond O13-H···O9 2.23 Å | 0.096
5: C6-C7-S8-O9 166°; C7-S8-N11-C12 173°; S8-N11-C12-O13 76°; N11-C12-O13-H22 -62° | 0.140